Isomers, computed (isolated molecules, 298.15 K, from a machine-learned potential, ±0.3 kcal/mol):

C6H3FN6O3

| isomer | ΔH relative to the lowest isomer listed (kcal/mol) |
| --- | --- |
| O/N=C/c1cc(Oc2nnon2)c(F)nn1 | 0.0 |
| O/N=C\c1cc(Oc2nnon2)c(F)nn1 | 2.3 |

C15H21F3N2S3

| isomer | ΔH relative to the lowest isomer listed (kcal/mol) |
| --- | --- |
| FC(F)(F)C[C@H](NC[C@H]1CSc2sccc2C1)[C@@H]1CCNCS1 | 0.0 |
| FC(F)(F)C[C@H](NC[C@H]1CSc2sccc2C1)[C@H]1CCNCS1 | 1.3 |
| FC(F)(F)C[C@H](NC[C@@H]1CSc2sccc2C1)[C@@H]1CCNCS1 | 2.1 |
| FC(F)(F)C[C@H](NC[C@@H]1CSc2sccc2C1)[C@H]1CCNCS1 | 3.6 |

C13H21N3OS2Si

| isomer | ΔH relative to the lowest isomer listed (kcal/mol) |
| --- | --- |
| C[Si](C)(CCCc1nccnn1)[C@H](S)S[C@@H]1C[C@H]1C=O | 0.0 |
| C[Si](C)(CCCc1nccnn1)[C@H](S)S[C@H]1C[C@@H]1C=O | 1.5 |
| C[Si](C)(CCCc1nccnn1)[C@H](S)S[C@@H]1C[C@@H]1C=O | 3.0 |
| C[Si](C)(CCCc1nccnn1)[C@H](S)S[C@H]1C[C@H]1C=O | 3.2 |